Conformers, computed (gas phase, atoms numbered as in the SMILES, hydrogens last, ±0.004 eV)

CCc1csc(OC(C)=O)n1:

conformer: shape, relative energy (eV)
1: C1-C2-C3-C4 116°; S5-C6-O7-C8 -98°; C6-O7-C8-C9 -176°, 0.000
2: C1-C2-C3-C4 -116°; S5-C6-O7-C8 -93°; C6-O7-C8-C9 -177°, 0.002
3: C1-C2-C3-C4 -116°; S5-C6-O7-C8 129°; C6-O7-C8-C9 -15°, 0.099

CCc1csc(S)n1:

1: C1-C2-C3-C4 -115°; S5-C6-S7-H15 -177°, 0.000
2: C1-C2-C3-C4 -116°; S5-C6-S7-H15 2°, 0.013

CCc1nc(C#N)cs1:

1: C1-C2-C3-N4 -85°, 0.000
2: C1-C2-C3-N4 -1°, 0.008

CCc1nc(C(=O)OC)cs1:

1: C1-C2-C3-N4 -83°; N4-C5-C6-O7 -179°; C5-C6-O8-C9 -180°, 0.000
2: C1-C2-C3-N4 56°; N4-C5-C6-O7 179°; C5-C6-O8-C9 -180°, 0.001
3: C1-C2-C3-N4 -59°; N4-C5-C6-O7 -1°; C5-C6-O8-C9 180°, 0.026
4: C1-C2-C3-N4 -84°; N4-C5-C6-O7 2°; C5-C6-O8-C9 -180°, 0.026
5: C1-C2-C3-N4 -108°; N4-C5-C6-O7 -2°; C5-C6-O8-C9 180°, 0.031